**Binding of pairs of molecules (computed, isolated molecules, best geometry found, against the relaxed molecules far apart, ±0.4 kJ/mol)**

pair	binding energy (kJ/mol)	closest contact
O=C1CCCO1 with S (hydrogen sulfide)	17	O···H 2.59 Å

15
O=C1CCCO1 and S, binding energy 17 kJ/mol
O 0.9653 0.1955 -2.0680
C 0.3357 0.3334 -1.0593
C -1.0518 -0.1774 -0.7382
C -1.4502 0.6366 0.4843
C -0.0915 0.9194 1.1158
O 0.8317 0.9961 0.0151
H -1.7008 -0.0742 -1.6013
H -0.9504 -1.2384 -0.5039
H -2.1166 0.1127 1.1639
H -1.9236 1.5699 0.1828
H -0.0373 1.8615 1.6519
H 0.2270 0.1065 1.7692
S 2.2311 -2.2716 0.1859
H 2.0814 -1.9286 -1.0989
H 2.6500 -1.0411 0.5008